**Reaction thermochemistry (calculated, isolated molecules, 298.15 K, ±4 kJ/mol)**

reaction,type,heat of reaction (kJ/mol),Gibbs energy of reaction (kJ/mol),log10 K
CSc1cccc(C(C)(C)C)c1N(C)C + C (methane) = CC (ethane) + CSc1cccc(C(C)C)c1N(C)C,exchange of groups with methane,5,-6,1.0
CSc1cccc(C(C)(C)C)c1N(C)C + OO (hydrogen peroxide) = CN(C)c1c(S(C)=O)cccc1C(C)(C)C + O (water),oxidation of the sulfur atom with hydrogen peroxide,-214,-206,36.1
CSc1cccc(C(C)(C)C)c1N(C)C + ClCl (chlorine) = CSc1ccc(Cl)c(C(C)(C)C)c1N(C)C + Cl (hydrogen chloride),chlorination of the aromatic ring,-81,-80,14.1
CSc1cccc(C(C)(C)C)c1N(C)C + ClCl (chlorine) = CSc1cccc(C(C)(C)CCl)c1N(C)C + Cl (hydrogen chloride),chlorination of a saturated carbon,-127,-123,21.5
CSc1cccc(C(C)(C)C)c1N(C)C + ClCl (chlorine) = CSc1cc(Cl)cc(C(C)(C)C)c1N(C)C + Cl (hydrogen chloride),chlorination of the aromatic ring,-124,-122,21.4
CSc1cccc(C(C)(C)C)c1N(C)C + O[N+](=O)[O-] (nitric acid) = CSc1cc([N+](=O)[O-])cc(C(C)(C)C)c1N(C)C + O (water),nitration of the aromatic ring with nitric acid,-136,-129,22.6
CSc1cccc(C(C)(C)C)c1N(C)C + ClCl (chlorine) = CN(C)c1c(SCCl)cccc1C(C)(C)C + Cl (hydrogen chloride),chlorination of a saturated carbon,-114,-110,19.2
CSc1cccc(C(C)(C)C)c1N(C)C + C (methane) = CC(C)C (isobutane) + CSc1cccc(C)c1N(C)C,exchange of groups with methane,-2,-16,2.8
CSc1cccc(C(C)=O)c1SC + [H][H] (hydrogen) = CSc1cccc(C(C)O)c1SC,hydrogenation of the C=O bond,-57,-19,3.3
CSc1cccc(C(C)=O)c1SC + ClCl (chlorine) = CSc1cccc(C(C)=O)c1SCCl + Cl (hydrogen chloride),chlorination of a saturated carbon,-109,-103,18.1
CSc1cccc(C(C)=O)c1SC + NO (hydroxylamine) = CSc1cccc(C(C)=NO)c1SC + O (water),oxime formation,-42,-36,6.3
CSc1cccc(C(C)=O)c1SC + ClCl (chlorine) = CSc1c(Cl)ccc(C(C)=O)c1SC + Cl (hydrogen chloride),chlorination of the aromatic ring,-104,-104,18.2
CSc1cccc(C(C)=O)c1SC + O[N+](=O)[O-] (nitric acid) = CSc1ccc([N+](=O)[O-])c(C(C)=O)c1SC + O (water),nitration of the aromatic ring with nitric acid,-109,-103,18.0
CSc1cccc(C(C)=O)c1SC + C (methane) = CC (ethane) + CSc1cccc(C=O)c1SC,exchange of groups with methane,31,28,-4.9
CSc1cccc(C(C)=O)c1SC + ClCl (chlorine) = CSc1ccc(Cl)c(C(C)=O)c1SC + Cl (hydrogen chloride),chlorination of the aromatic ring,-113,-111,19.4
CSc1cccc(C(C)=O)c1SC + CO (methanol) = COC(C)(O)c1cccc(SC)c1SC,addition of methanol to the carbonyl group,-32,30,-5.2
CSc1cccc(C2CC2)c1Cl + ClCl (chlorine) = CSc1cccc(C2CC2Cl)c1Cl + Cl (hydrogen chloride),chlorination of a saturated carbon,-118,-116,20.2
CSc1cccc(C2CC2)c1Cl + [H][H] (hydrogen) = CSc1cccc(C(C)C)c1Cl,opening of the three-membered ring with hydrogen,-154,-119,20.9
CSc1cccc(C2CC2)c1Cl + O[N+](=O)[O-] (nitric acid) = CSc1c([N+](=O)[O-])ccc(C2CC2)c1Cl + O (water),nitration of the aromatic ring with nitric acid,-104,-98,17.2
CSc1cccc(C2CC2)c1Cl + ClCl (chlorine) = CSc1c(Cl)ccc(C2CC2)c1Cl + Cl (hydrogen chloride),chlorination of the aromatic ring,-112,-110,19.3
CSc1cccc(C2CC2)c1Cl + [H][H] (hydrogen) = CCCc1cccc(SC)c1Cl,opening of the three-membered ring with hydrogen,-153,-121,21.2
CSc1cccc(C2CC2)c1Cl + OO (hydrogen peroxide) = CS(=O)c1cccc(C2CC2)c1Cl + O (water),oxidation of the sulfur atom with hydrogen peroxide,-219,-211,37.0
CSc1cccc(C2CC2)c1Cl + O[N+](=O)[O-] (nitric acid) = CSc1ccc([N+](=O)[O-])c(C2CC2)c1Cl + O (water),nitration of the aromatic ring with nitric acid,-107,-100,17.6
CSc1cccc(C2CC2)c1Cl + ClCl (chlorine) = ClCSc1cccc(C2CC2)c1Cl + Cl (hydrogen chloride),chlorination of a saturated carbon,-115,-111,19.4
CSc1cccc(Cc2ccccc2)c1C(C)=O + O[N+](=O)[O-] (nitric acid) = CSc1cccc(Cc2ccc([N+](=O)[O-])cc2)c1C(C)=O + O (water),nitration of the aromatic ring with nitric acid,-128,-121,21.2
CSc1cccc(Cc2ccccc2)c1C(C)=O + ClCl (chlorine) = CSc1cccc(Cc2ccc(Cl)cc2)c1C(C)=O + Cl (hydrogen chloride),chlorination of the aromatic ring,-123,-120,21.0
CSc1cccc(Cc2ccccc2)c1C(C)=O + ClCl (chlorine) = CC(=O)c1c(Cc2ccccc2)cccc1SCCl + Cl (hydrogen chloride),chlorination of a saturated carbon,-115,-110,19.4
CSc1cccc(Cc2ccccc2)c1C(C)=O + O (water) = CSc1cccc(Cc2ccccc2)c1C(C)(O)O,hydration of the carbonyl group,13,67,-11.8
CSc1cccc(Cc2ccccc2)c1C(C)=O + OO (hydrogen peroxide) = CC(=O)c1c(Cc2ccccc2)cccc1S(C)=O + O (water),oxidation of the sulfur atom with hydrogen peroxide,-212,-204,35.8
CSc1cccc(Cc2ccccc2)c1C(C)=O + C (methane) = CC (ethane) + CSc1cccc(Cc2ccccc2)c1C=O,exchange of groups with methane,45,41,-7.3
CSc1cccc(Cc2ccccc2)c1C(C)=O + C#N (hydrogen cyanide) = CSc1cccc(Cc2ccccc2)c1C(C)(O)C#N,addition of hydrogen cyanide to the carbonyl group,-5,50,-8.7
CSc1cccc(Cc2ccccc2)c1C(C)=O + ClCl (chlorine) = CSc1cccc(Cc2ccccc2)c1C(=O)CCl + Cl (hydrogen chloride),chlorination of a saturated carbon,-107,-102,17.8